Conformers, computed (isolated molecules, atoms numbered as in the SMILES, hydrogens last, ±0.4 kJ/mol):

**FC(F)(F)O[C@]12CCCS[C@@H]1CCCNC2**

conformer: shape | ΔE (kJ/mol)
1: F1-C2-O5-C6 77°; C2-O5-C6-C7 -51°; O5 on C6 axial; C16 on C6 equatorial; C12 on C11 equatorial | 0.0
2: F1-C2-O5-C6 33°; C2-O5-C6-C7 -81°; O5 on C6 axial; C16 on C6 equatorial; C12 on C11 equatorial | 3.3
3: F1-C2-O5-C6 74°; C2-O5-C6-C7 -47°; O5 on C6 axial; C16 on C6 equatorial; C12 on C11 equatorial | 11.0
4: F1-C2-O5-C6 -163°; C2-O5-C6-C7 -49°; O5 on C6 axial; C16 on C6 equatorial; C12 on C11 equatorial | 17.0
5: F1-C2-O5-C6 -78°; C2-O5-C6-C7 -70° | 19.5

**FC(F)(F)O[C@]12CCN[C@H]1CC2**

1: F1-C2-O5-C6 -164°; C2-O5-C6-C7 -59° | 0.0
2: F1-C2-O5-C6 172°; C2-O5-C6-C7 141° | 1.6
3: F1-C2-O5-C6 -45°; C2-O5-C6-C7 94° | 5.4
4: F1-C2-O5-C6 -80°; C2-O5-C6-C7 -92° | 7.8
5: F1-C2-O5-C6 171°; C2-O5-C6-C7 142° | 8.6

**FC(F)(F)O[C@]12CCN[C@@H]1CC2**

1: F1-C2-O5-C6 -89°; C2-O5-C6-C7 -95° | 0.0
2: F1-C2-O5-C6 151°; C2-O5-C6-C7 -94° | 10.9
3: F1-C2-O5-C6 -66°; C2-O5-C6-C7 163° | 27.1
4: F1-C2-O5-C6 76°; C2-O5-C6-C7 62° | 30.8

**FC(F)(F)O[C@]12CCO[C@H]1SCN2**

1: F1-C2-O5-C6 -83°; C2-O5-C6-C7 -78° | 0.0
2: F1-C2-O5-C6 -159°; C2-O5-C6-C7 -47° | 6.2
3: F1-C2-O5-C6 -160°; C2-O5-C6-C7 -45° | 11.4
4: F1-C2-O5-C6 -162°; C2-O5-C6-C7 85° | 14.4
5: F1-C2-O5-C6 43°; C2-O5-C6-C7 34° | 15.8